Geometry of CS[C@H]1CCC[C@H](C(N)=O)[C@@H]([N+](=O)[O-])O1, C8H14N2O4S, calculated (gas phase, Å, at the energy minimum):

29
CS[C@H]1CCC[C@H](C(N)=O)[C@@H]([N+](=O)[O-])O1 C8H14N2O4S
C 0.117 1.337 -3.310
S -0.619 0.197 -2.122
C -0.958 1.339 -0.763
C -2.180 0.915 0.035
C -2.098 -0.465 0.672
C -0.917 -0.651 1.618
C 0.435 -0.751 0.895
C 1.419 -1.413 1.852
N 1.611 -2.745 1.656
O 1.904 -0.805 2.786
C 0.992 0.619 0.525
N 2.123 0.429 -0.514
O 2.682 -0.658 -0.526
O 2.437 1.389 -1.189
O 0.141 1.614 0.116
H -0.607 2.094 -3.602
H 1.010 1.794 -2.895
H 0.385 0.745 -4.181
H -1.152 2.308 -1.221
H -2.317 1.667 0.816
H -3.045 0.964 -0.628
H -3.022 -0.637 1.226
H -2.059 -1.231 -0.107
H -0.877 0.155 2.354
H -1.060 -1.578 2.174
H 0.320 -1.359 -0.001
H 2.331 -3.170 2.214
H 1.475 -3.116 0.733
H 1.530 1.014 1.387

Rotational constants (GHz): 0.771, 0.494, 0.374